Computed enthalpies of isomers of C3H7NS2 (gas phase, 298.15 K, from a machine-learned potential, ±0.16 kcal/mol)

| isomer | ΔH relative to the lowest isomer listed (kcal/mol) |
| --- | --- |
| CS[N@]1C[C@@H]1S | 0.6 |
| CS[N@]1C[C@H]1S | 0.0 |